## Calculated conformers of N[C@H]1CC[C@@H]1OC(F)(F)F (gas phase, atoms numbered as in the SMILES, hydrogens last, ±0.1 kcal/mol)

conformer: shape | relative energy (kcal/mol)
1: H11-N1-C2-C3 -60°; C4-C5-O6-C7 84°; C5-O6-C7-F8 -58° | 0.00
2: H11-N1-C2-C3 67°; C4-C5-O6-C7 83°; C5-O6-C7-F8 -57° | 0.76
3: H11-N1-C2-C3 83°; C4-C5-O6-C7 -176°; C5-O6-C7-F8 71° | 1.57
4: H11-N1-C2-C3 -177°; C4-C5-O6-C7 -85°; C5-O6-C7-F8 54° | 2.58
5: H11-N1-C2-C3 -38°; C4-C5-O6-C7 -28°; C5-O6-C7-F8 -172° | 2.88